## Enthalpies of isomers (calculated, isolated molecules, 298.15 K)

### C7H16O3 (±1.9 kJ/mol)

| isomer | enthalpy above the lowest of these (kJ/mol) |
| --- | --- |
| CC[C@](O)(CCCO)OC | 60 |
| COCC(O)(O)C(C)(C)C | 43 |
| CC(C)(C)C[C@H](O)C(O)O | 0 |

### C13H14N2O2S2 (±3 kJ/mol)

| isomer | enthalpy above the lowest of these (kJ/mol) |
| --- | --- |
| COC(=O)[C@H](Nc1cccc(SC)c1)c1cncs1 | 0 |
| Cc1ccnnc1S(=O)(=O)CCSc1ccccc1 | 127 |

### C13H19FOS (±1.1 kJ/mol)

| isomer | enthalpy above the lowest of these (kJ/mol) |
| --- | --- |
| CO[C@H]1CCC[C@H](C#C[C@H]2CCS[C@@H]2F)C1 | 0 |
| CO[C@H]1CCC[C@H](C#C[C@H]2CCS[C@H]2F)C1 | 3 |
| CO[C@H]1CCC[C@H](C#C[C@@H]2CCS[C@@H]2F)C1 | 5 |
| CO[C@H]1CCC[C@H](C#C[C@@H]2CCS[C@H]2F)C1 | 11 |

### C16H24N4O4 (±4 kJ/mol)

| isomer | enthalpy above the lowest of these (kJ/mol) |
| --- | --- |
| C=C(C)[C@]1(N)[C@H](OCOC2CCCC2)[C@H]1C(=O)N(C)c1cnon1 | 214 |
| N[C@]1(OCCC[C@@H]2CCCCOC2)Cc2cnnnc2[C@@H]1C(=O)O | 0 |

### C9H9FN6O (±3 kJ/mol)

| isomer | enthalpy above the lowest of these (kJ/mol) |
| --- | --- |
| NCc1ccc(NC(=O)n2ncnn2)cc1F | 8 |
| COc1nccc(/N=C/n2cnc(CF)n2)n1 | 0 |

### C17H29NOSi (±1.3 kJ/mol)

| isomer | enthalpy above the lowest of these (kJ/mol) |
| --- | --- |
| C=CC[Si](C)(C)[C@H]1C[C@H](C#C[C@H]2OCC[C@@H]2CC)CN1 | 9 |
| C=CC[Si](C)(C)[C@H]1C[C@@H](C#C[C@H]2OCC[C@H]2CC)CN1 | 4 |
| C=CC[Si](C)(C)[C@H]1C[C@H](C#C[C@@H]2OCC[C@@H]2CC)CN1 | 8 |
| C=CC[Si](C)(C)[C@H]1C[C@@H](C#C[C@H]2OCC[C@@H]2CC)CN1 | 0 |

### C13H23N3P2 (±1.2 kJ/mol)

| isomer | enthalpy above the lowest of these (kJ/mol) |
| --- | --- |
| CP(C)[C@H]1C[C@H](Cc2ccnnc2)CN1P(C)C | 0 |
| CP(C)[C@H]1C[C@@H](Cc2ccnnc2)CN1P(C)C | 0 |

### C15H20N2O3S4 (±1.4 kJ/mol)

| isomer | enthalpy above the lowest of these (kJ/mol) |
| --- | --- |
| CS(=O)(=O)c1ccc(S)c(NC(=O)N2CC[C@H]3CSCS[C@H]3C2)c1 | 20 |
| CS(=O)(=O)c1ccc(S)c(NC(=O)N2CC[C@H]3CSCS[C@@H]3C2)c1 | 0 |